Calculated conformers (isolated molecules, atoms numbered as in the SMILES, hydrogens last, ±0.1 kcal/mol)

CCO[C@H]([C@@H](CC)c1cc[nH]c1)[C@H](c1cccnn1)[Si](C)(C)C:

| conformer | shape | ΔE (kcal/mol) |
| --- | --- | --- |
| 1 | C1-C2-O3-C4 175°; C2-O3-C4-C5 -109°; O3-C4-C5-C6 55°; C4-C5-C6-C7 71°; C4-C5-C8-C9 122° | 0.00 |
| 2 | C1-C2-O3-C4 172°; C2-O3-C4-C5 -157°; O3-C4-C5-C6 47°; C4-C5-C6-C7 57°; C4-C5-C8-C9 -51° | 0.93 |
| 3 | C1-C2-O3-C4 -173°; C2-O3-C4-C5 -73°; O3-C4-C5-C6 -50°; C4-C5-C6-C7 64°; C4-C5-C8-C9 -144° | 2.81 |
| 4 | C1-C2-O3-C4 -62°; C2-O3-C4-C5 -70°; O3-C4-C5-C6 -45°; C4-C5-C6-C7 -162°; C4-C5-C8-C9 -116° | 3.12 |
| 5 | C1-C2-O3-C4 -162°; C2-O3-C4-C5 -89°; O3-C4-C5-C6 -64°; C4-C5-C6-C7 52°; C4-C5-C8-C9 -120° | 3.55 |

CCO[C@@H]([C@H](c1cccnn1)[Si](C)(C)C)[C@H](CC)c1cc[nH]c1:

| conformer | shape | ΔE (kcal/mol) |
| --- | --- | --- |
| 1 | C1-C2-O3-C4 177°; C2-O3-C4-C5 123°; O3-C4-C5-C6 65°; C4-C5-C6-C7 -52°; C4-C5-Si12-C13 -52° | 0.00 |
| 2 | C1-C2-O3-C4 -176°; C2-O3-C4-C5 129°; O3-C4-C5-C6 -49°; C4-C5-C6-C7 -51°; C4-C5-Si12-C13 -81° | 0.80 |
| 3 | C1-C2-O3-C4 178°; C2-O3-C4-C5 141°; O3-C4-C5-C6 -51°; C4-C5-C6-C7 118°; C4-C5-Si12-C13 154° | 1.36 |
| 4 | C1-C2-O3-C4 -161°; C2-O3-C4-C5 -41°; O3-C4-C5-C6 -45°; C4-C5-C6-C7 -37°; C4-C5-Si12-C13 36° | 2.62 |

CC(C)[C@H]1c2nonc2CC[C@H]1S[C@@H]1CC[C@H](S(=O)(=O)CO)N1:

| conformer | shape | ΔE (kcal/mol) |
| --- | --- | --- |
| 1 | C1-C2-C4-C5 156°; C11-C12-S13-C14 -102°; C12-S13-C14-C15 62°; C16-C17-S18-O19 -54°; C17-S18-C21-O22 -62° | 0.00 |
| 2 | C1-C2-C4-C5 82°; C11-C12-S13-C14 180°; C12-S13-C14-C15 -178°; C16-C17-S18-O19 -51°; C17-S18-C21-O22 70°; hydrogen bond N23-H···O22 2.28 Å | 0.90 |
| 3 | C1-C2-C4-C5 70°; C11-C12-S13-C14 -174°; C12-S13-C14-C15 -179°; C16-C17-S18-O19 -69°; C17-S18-C21-O22 62°; hydrogen bond O22-H···N23 2.04 Å | 2.38 |
| 4 | C1-C2-C4-C5 -169°; C11-C12-S13-C14 -70°; C12-S13-C14-C15 -162°; C16-C17-S18-O19 -67°; C17-S18-C21-O22 -159° | 3.22 |
| 5 | C1-C2-C4-C5 -59°; C11-C12-S13-C14 -131°; C12-S13-C14-C15 -177°; C16-C17-S18-O19 -68°; C17-S18-C21-O22 63°; hydrogen bond O22-H···N23 2.03 Å | 3.59 |

CC(C)[C@H]1c2nonc2CC[C@H]1S[C@@H]1CC[C@@H](S(=O)(=O)CO)N1:

| conformer | shape | ΔE (kcal/mol) |
| --- | --- | --- |
| 1 | C1-C2-C4-C5 69°; C11-C12-S13-C14 175°; C12-S13-C14-C15 174°; C16-C17-S18-O19 70°; C17-S18-C21-O22 -62°; hydrogen bond O22-H···N6 2.18 Å; hydrogen bond N23-H···O22 2.21 Å | 0.00 |
| 2 | C1-C2-C4-C5 180°; C11-C12-S13-C14 -54°; C12-S13-C14-C15 -67°; C16-C17-S18-O19 34°; C17-S18-C21-O22 -67° | 1.33 |
| 3 | C1-C2-C4-C5 67°; C11-C12-S13-C14 63°; C12-S13-C14-C15 -162°; C16-C17-S18-O19 -51°; C17-S18-C21-O22 -80° | 1.58 |
| 4 | C1-C2-C4-C5 -36°; C11-C12-S13-C14 -78°; C12-S13-C14-C15 -167°; C16-C17-S18-O19 -69°; C17-S18-C21-O22 -74° | 1.75 |
| 5 | C1-C2-C4-C5 -60°; C11-C12-S13-C14 -147°; C12-S13-C14-C15 64°; C16-C17-S18-O19 -48°; C17-S18-C21-O22 -67° | 3.17 |

CC(=O)OCNS(=O)(=O)CF:

| conformer | shape | ΔE (kcal/mol) |
| --- | --- | --- |
| 1 | C1-C2-O4-C5 180°; C2-O4-C5-N6 67°; O4-C5-N6-S7 82°; C5-N6-S7-O8 -142°; N6-S7-C10-F11 -60° | 0.00 |
| 2 | C1-C2-O4-C5 -180°; C2-O4-C5-N6 68°; O4-C5-N6-S7 79°; C5-N6-S7-O8 2°; N6-S7-C10-F11 60° | 0.67 |
| 3 | C1-C2-O4-C5 -179°; C2-O4-C5-N6 68°; O4-C5-N6-S7 77°; C5-N6-S7-O8 -130°; N6-S7-C10-F11 59° | 0.67 |
| 4 | C1-C2-O4-C5 -179°; C2-O4-C5-N6 175°; O4-C5-N6-S7 76°; C5-N6-S7-O8 171°; N6-S7-C10-F11 -57° | 1.44 |
| 5 | C1-C2-O4-C5 179°; C2-O4-C5-N6 -67°; O4-C5-N6-S7 -76°; C5-N6-S7-O8 -6°; N6-S7-C10-F11 -178° | 2.08 |

N[C@H]1COCN[C@H]1NO:

| conformer | shape | ΔE (kcal/mol) |
| --- | --- | --- |
| 1 | H10-N1-C2-C3 -40°; N6-C7-N8-O9 -164°; C7-N8-O9-H20 -126°; N1 on C2 axial; N8 on C7 equatorial | 0.00 |
| 2 | H10-N1-C2-C3 100°; N6-C7-N8-O9 -54°; C7-N8-O9-H20 39°; N1 on C2 axial; N8 on C7 equatorial; hydrogen bond O9-H···N6 2.17 Å | 0.67 |
| 3 | H10-N1-C2-C3 168°; N6-C7-N8-O9 -78°; C7-N8-O9-H20 130°; N1 on C2 equatorial; N8 on C7 axial | 3.08 |
| 4 | H10-N1-C2-C3 76°; N6-C7-N8-O9 60°; C7-N8-O9-H20 52°; N1 on C2 axial; N8 on C7 equatorial; hydrogen bond O9-H···N1 1.89 Å | 3.22 |
| 5 | H10-N1-C2-C3 -44°; N6-C7-N8-O9 61°; C7-N8-O9-H20 -124°; N1 on C2 axial; N8 on C7 equatorial; hydrogen bond N1-H···O9 2.20 Å | 3.63 |